# Vibrations of CNc1cc(Br)nnn1, C4H5BrN4 (calculated, isolated molecules, harmonic)

Frequencies (harmonic, cm-1): 59, 122, 145, 158, 206, 291, 317, 411, 444, 472, 590, 626, 739, 783, 852, 912, 982, 1039, 1101, 1113, 1164, 1186, 1250, 1330, 1380, 1471, 1499, 1517, 1547, 1568, 1629, 3027, 3086, 3157, 3231, 3651
Zero-point energy: 61.6 kcal/mol
Entropy at 298.15 K (vibrations below 60 cm^-1 counted as 60): 395.2 J/(mol K)
Rotational constants (GHz): 2.270, 0.639, 0.501